Computed geometry (isolated molecules, Å, at the energy minimum):

32
C12H12N4O2S2
N 0.4068 2.4053 -0.3282
C -2.2974 0.3389 0.8514
H -2.2980 -0.6516 1.3081
H -4.1370 -0.3682 -1.7303
C 1.0173 0.8503 3.0697
O -3.3097 0.4679 -0.0907
C -3.2865 -0.5541 -1.0834
H 2.6259 -1.2222 1.1675
N -0.9809 4.1161 -1.0499
C 0.6423 0.3762 2.0272
S -2.0479 2.8981 -0.7052
C 1.2199 -2.6482 0.3468
C -0.7697 1.8395 -0.2053
H -2.4946 1.0984 1.6098
H 1.0799 4.3045 -0.9752
N 0.3931 -0.7200 -2.6642
S -0.3246 -1.9640 1.0204
C 1.3315 -0.2844 -0.2545
H -2.3640 -0.5204 -1.6630
H -3.3835 -1.5364 -0.6168
H 1.6027 -3.4016 1.0293
C 3.3009 -1.8079 -0.7576
C 0.7967 -0.5047 -1.6022
H 2.9905 -2.0056 -1.7989
H 1.3497 1.2699 3.9870
C 2.1832 -1.4735 0.2048
O 4.4568 -1.8801 -0.4258
H 1.8854 0.6505 -0.2480
H 1.0104 -3.1050 -0.6205
C 0.2223 3.6707 -0.8076
N -0.9829 0.5543 0.2413
C 0.1613 -0.1924 0.7643
SMILES: C#C[C@]1(N(COC)c2ncns2)SC[C@@H](C=O)[C@H]1C#N